Effects of one substituent (computed, isolated molecules):

Length of the C#C bond:

| substituent | molecule | length of the C#C bond (Å) |
| --- | --- | --- |
| H | CC#CCC(C)(C)C | 1.207 |
| carbamoyl | CC(C)(C)CC#CCC(N)=O | 1.208 |
| acetoxy | CC(=O)OCC#CCC(C)(C)C | 1.206 |
| methylsulfonyl | CC(C)(C)CC#CCS(C)(=O)=O | 1.206 |
| formyl | CC(C)(C)CC#CCC=O | 1.207 |
| acetamido | CC(=O)NCC#CCC(C)(C)C | 1.207 |
| vinyl | C=CCC#CCC(C)(C)C | 1.207 |
| hydroxymethyl | CC(C)(C)CC#CCCO | 1.208 |

Length of the C-N bond:

| substituent | molecule | length of the C-N bond (Å) |
| --- | --- | --- |
| cyano | N#CCNS(=O)(=O)CS | 1.451 |
| trifluoromethyl | O=S(=O)(CS)NCC(F)(F)F | 1.439 |
| tert-butyl | CC(C)(C)CNS(=O)(=O)CS | 1.463 |
| acetamido | CC(=O)NCNS(=O)(=O)CS | 1.462 |
| bromo | O=S(=O)(CS)NCBr | 1.415 |
| mercapto | O=S(=O)(CS)NCS | 1.454 |
| carboxy | O=C(O)CNS(=O)(=O)CS | 1.441 |
| vinyl | C=CCNS(=O)(=O)CS | 1.457 |

Length of the C-O bond:

| substituent | molecule | length of the C-O bond (Å) |
| --- | --- | --- |
| methylthio | CSCO | 1.408 |
| 2-furyl | OCc1ccco1 | 1.420 |
| phenoxy | OCOc1ccccc1 | 1.397 |
| methoxycarbonyl | COC(=O)CO | 1.400 |
| acetyl | CC(=O)CO | 1.396 |
| amino | NCO | 1.423 |
| nitro | O=[N+]([O-])CO | 1.371 |
| tert-butyl | CC(C)(C)CO | 1.419 |